Computed isomers (isolated molecules, 298.15 K, from a machine-learned potential, ±1 kJ/mol)

C3H5ClS

isomer: relative enthalpy (kJ/mol)
S/C=C/CCl: 0
S/C=C\CCl: 0

C11H21NOSi

C=C[C@H](N/C=C\CC(C)=O)[Si](C)(C)C: 0
C=C[C@H](N/C=C/CC(C)=O)[Si](C)(C)C: 12

C7H12O5S

COC[C@H](O)/C=C/C(=O)S(C)(=O)=O: 0
COC[C@H](O)/C=C\C(=O)S(C)(=O)=O: 10